# Enthalpies of isomers (calculated, gas phase, 298.15 K)

## C12H14ClO2P (±0.3 kcal/mol)

isomer: enthalpy above the lowest of these (kcal/mol)
CP(C)/C=C/C(=O)OCc1ccc(Cl)cc1: 0.0
CP(C)/C=C\C(=O)OCc1ccc(Cl)cc1: 0.6

## C14H21BN4O5 (±1 kcal/mol)

C[C@]1(C(=O)N[C@H]2Cc3c[nH]nc3CN2B(O)O)CC[C@H](C(=O)O)C1: 0.0
O=C(Oc1c[nH]nn1)[C@H]1CCOC[C@H]1N[C@]1(B(O)O)[C@H]2CCC[C@H]21: 91.4

## C15H21NO2 (±0.8 kcal/mol)

COC(=O)[C@H]1CCNC[C@H]1[C@H](C)c1ccccc1: 0.0
CCOc1cccc2c1C[C@H](C(C)=O)CCNC2: 15.8

## C14H24N2S2 (±0.8 kcal/mol)

C1CS[C@H](S[C@H]2CCC[C@]34CCN[C@H]3NC[C@H]24)C1: 0.0
C(=N/[C@H]1CCCNC1)/[C@@H]1C[C@H]2SCCC[C@H]2CS1: 8.5
CN[C@]1(C(C)C)S[C@H](C#N)C[C@H]2CCSCC[C@H]21: 13.2

## C11H10F2O2 (±0.2 kcal/mol)

O=C1OC[C@H](CF)[C@H]1c1ccc(F)cc1: 0.0
O=C1OC[C@H](CF)[C@@H]1c1ccc(F)cc1: 1.2

## C12H13NO4 (±0.3 kcal/mol)

C=C[C@H](OC/C=C/[N+](=O)[O-])Oc1ccccc1: 0.0
C=C[C@H](OC/C=C\[N+](=O)[O-])Oc1ccccc1: 1.9

## C6H11NO3 (±0.2 kcal/mol)

COC[C@H](O)[C@@H](O)CC#N: 0.0
COC[C@H](O)[C@H](O)CC#N: 1.0

## C7H13FO2S2 (±0.2 kcal/mol)

OCC[C@H]1CCS[C@H]([C@H](O)F)S1: 0.0
OCC[C@H]1CCS[C@@H]([C@H](O)F)S1: 1.2
OCC[C@H]1CCS[C@@H]([C@@H](O)F)S1: 2.0
OCC[C@H]1CCS[C@H]([C@@H](O)F)S1: 2.7